# Acidities of CC(=O)NC1C=C1 (computed, isolated molecules, 298.15 K, from a machine-learned potential, ±1.8 kJ/mol)

ion formed	atom	deprotonation enthalpy (kJ/mol)
CC(=O)[N-]C1C=C1	N	1505.4
[CH2-]C(=O)NC1C=C1	C	1579.0